Computed enthalpies of isomers (gas phase, 298.15 K):

C9H12 (±0.19 kcal/mol)

isomer: relative enthalpy (kcal/mol)
C=C/C=C\C=C/C1CC1: 3.2
C=C/C=C/C=C\C1CC1: 1.6
C=C/C=C\C=C\C1CC1: 1.5
C=C/C=C/C=C/C1CC1: 0.0

C6H6FNO (±0.4 kcal/mol)

OCc1ccncc1F: 9.8
COc1ccc(F)cn1: 9.3
COc1cccc(F)n1: 1.5
OCc1cccc(F)n1: 0.0